Conformers (computed, isolated molecules, atoms numbered as in the SMILES, hydrogens last, from a machine-learned potential, ±0.4 kJ/mol):

**CSc1cc(/C=N\c2cc(F)c(C(=O)C[N+](=O)[O-])[nH]2)nnn1**

| conformer | shape | ΔE (kJ/mol) |
| --- | --- | --- |
| 1 | C1-S2-C3-C4 180°; C4-C5-C6-N7 36°; C6-N7-C8-C9 50°; C10-C12-C13-O14 179°; C12-C13-C15-N16 -69° | 0.0 |
| 2 | C1-S2-C3-C4 -179°; C4-C5-C6-N7 -37°; C6-N7-C8-C9 -50°; C10-C12-C13-O14 178°; C12-C13-C15-N16 177° | 0.4 |
| 3 | C1-S2-C3-C4 -179°; C4-C5-C6-N7 -37°; C6-N7-C8-C9 -44°; C10-C12-C13-O14 178°; C12-C13-C15-N16 -69° | 2.4 |

**C[S@](=O)CSC[C@H]1CO1**

| conformer | shape | ΔE (kJ/mol) |
| --- | --- | --- |
| 1 | C1-S2-C4-S5 63°; S2-C4-S5-C6 80°; C4-S5-C6-C7 75°; S5-C6-C7-C8 -145° | 0.0 |
| 2 | C1-S2-C4-S5 -177°; S2-C4-S5-C6 -74°; C4-S5-C6-C7 -63°; S5-C6-C7-C8 103° | 4.7 |
| 3 | C1-S2-C4-S5 -75°; S2-C4-S5-C6 -71°; C4-S5-C6-C7 -64°; S5-C6-C7-C8 100° | 5.6 |
| 4 | C1-S2-C4-S5 -73°; S2-C4-S5-C6 -77°; C4-S5-C6-C7 -81°; S5-C6-C7-C8 -28° | 6.4 |
| 5 | C1-S2-C4-S5 -166°; S2-C4-S5-C6 69°; C4-S5-C6-C7 60°; S5-C6-C7-C8 -150° | 7.5 |

**C[S@](=O)CSC[C@@H]1CO1**

| conformer | shape | ΔE (kJ/mol) |
| --- | --- | --- |
| 1 | C1-S2-C4-S5 175°; S2-C4-S5-C6 -81°; C4-S5-C6-C7 -76°; S5-C6-C7-C8 144° | 0.0 |
| 2 | C1-S2-C4-S5 -72°; S2-C4-S5-C6 -77°; C4-S5-C6-C7 -72°; S5-C6-C7-C8 149° | 2.1 |
| 3 | C1-S2-C4-S5 60°; S2-C4-S5-C6 71°; C4-S5-C6-C7 35°; S5-C6-C7-C8 130° | 4.8 |
| 4 | C1-S2-C4-S5 -166°; S2-C4-S5-C6 92°; C4-S5-C6-C7 -55°; S5-C6-C7-C8 152° | 6.2 |

**CC(=O)CC1=C[C@H](Oc2ccccc2)C1**

| conformer | shape | ΔE (kJ/mol) |
| --- | --- | --- |
| 1 | C1-C2-C4-C5 179°; C2-C4-C5-C6 -116°; C6-C7-O8-C9 -174°; C7-O8-C9-C10 -177° | 0.0 |
| 2 | C1-C2-C4-C5 -65°; C2-C4-C5-C6 122°; C6-C7-O8-C9 -177°; C7-O8-C9-C10 -174° | 0.4 |
| 3 | C1-C2-C4-C5 -63°; C2-C4-C5-C6 119°; C6-C7-O8-C9 -172°; C7-O8-C9-C10 -179° | 0.4 |
| 4 | C1-C2-C4-C5 86°; C2-C4-C5-C6 -110°; C6-C7-O8-C9 -176°; C7-O8-C9-C10 -175° | 0.7 |
| 5 | C1-C2-C4-C5 177°; C2-C4-C5-C6 -114°; C6-C7-O8-C9 77°; C7-O8-C9-C10 0° | 1.5 |

**C/C(=C/CCl)S(C)(=O)=O**

| conformer | shape | ΔE (kJ/mol) |
| --- | --- | --- |
| 1 | C2-C3-C4-Cl5 -108°; C1-C2-S6-C7 -100° | 0.0 |
| 2 | C2-C3-C4-Cl5 -126°; C1-C2-S6-C7 83° | 6.4 |

**C=CCOC(=O)NCc1ccccc1**

| conformer | shape | ΔE (kJ/mol) |
| --- | --- | --- |
| 1 | C1-C2-C3-O4 2°; C2-C3-O4-C5 -87°; C3-O4-C5-O6 -7°; O4-C5-N7-C8 -167°; C5-N7-C8-C9 87° | 0.0 |
| 2 | C1-C2-C3-O4 118°; C2-C3-O4-C5 80°; C3-O4-C5-O6 1°; O4-C5-N7-C8 -169°; C5-N7-C8-C9 88° | 0.3 |
| 3 | C1-C2-C3-O4 -118°; C2-C3-O4-C5 -80°; C3-O4-C5-O6 -2°; O4-C5-N7-C8 -169°; C5-N7-C8-C9 85° | 0.3 |
| 4 | C1-C2-C3-O4 123°; C2-C3-O4-C5 174°; C3-O4-C5-O6 -1°; O4-C5-N7-C8 169°; C5-N7-C8-C9 -87° | 1.7 |
| 5 | C1-C2-C3-O4 0°; C2-C3-O4-C5 178°; C3-O4-C5-O6 -1°; O4-C5-N7-C8 169°; C5-N7-C8-C9 -87° | 1.9 |